## Effects of one substituent (calculated, gas phase, 298.15 K, ±2 kJ/mol)

### Bond dissociation enthalpy

substituent: molecule, product, bond dissociation enthalpy (kJ/mol)
- fluoro: CC(=O)C(N)C(=O)OCF, CC(=O)C(N)[C]=O + [O]CF, 395
- bromo: CC(=O)C(N)C(=O)OCBr, CC(=O)C(N)[C]=O + [O]CBr, 402
- nitro: CC(=O)C(N)C(=O)OC[N+](=O)[O-], CC(=O)C(N)[C]=O + [O]C[N+](=O)[O-], 415
- hydroxy: CC(=O)C(N)C(=O)OCO, CC(=O)C(N)[C]=O + [O]CO, 417
- hydroxymethyl: CC(=O)C(N)C(=O)OCCO, CC(=O)C(N)[C]=O + [O]CCO, 420
- tert-butyl: CC(=O)C(N)C(=O)OCC(C)(C)C, CC(=O)C(N)[C]=O + CC(C)(C)C[O], 420
- H: COC(=O)C(N)C(C)=O, C[O] + CC(=O)C(N)[C]=O, 421
- ethynyl: C#CCOC(=O)C(N)C(C)=O, C#CC[O] + CC(=O)C(N)[C]=O, 422
- benzyl: CC(=O)C(N)C(=O)OCCc1ccccc1, CC(=O)C(N)[C]=O + [O]CCc1ccccc1, 426
- acetamido: CC(=O)NCOC(=O)C(N)C(C)=O, CC(=O)NC[O] + CC(=O)C(N)[C]=O, 427
- carboxy: CC(=O)C(N)C(=O)OCC(=O)O, CC(=O)C(N)[C]=O + [O]CC(=O)O, 429
- methoxycarbonyl: COC(=O)COC(=O)C(N)C(C)=O, COC(=O)C[O] + CC(=O)C(N)[C]=O, 433

substituent: molecule, product, bond dissociation enthalpy (kJ/mol)
- acetyl: COC(=O)COc1cccc(C(C)=O)c1, COC(=O)COc1cc[c]c(C(C)=O)c1 + [H], 473
- phenyl: COC(=O)COc1cccc(-c2ccccc2)c1, COC(=O)COc1cc[c]c(-c2ccccc2)c1 + [H], 475
- isopropyl: COC(=O)COc1cccc(C(C)C)c1, COC(=O)COc1cc[c]c(C(C)C)c1 + [H], 475
- methylthio: COC(=O)COc1cccc(SC)c1, COC(=O)COc1cc[c]c(SC)c1 + [H], 475
- methyl: COC(=O)COc1cccc(C)c1, COC(=O)COc1cc[c]c(C)c1 + [H], 475
- H: COC(=O)COc1ccccc1, COC(=O)COc1cc[c]cc1 + [H], 476
- methoxy: COC(=O)COc1cccc(OC)c1, COC(=O)COc1cc[c]c(OC)c1 + [H], 476
- cyclopropyl: COC(=O)COc1cccc(C2CC2)c1, COC(=O)COc1cc[c]c(C2CC2)c1 + [H], 476
- acetoxy: COC(=O)COc1cccc(OC(C)=O)c1, COC(=O)COc1cc[c]c(OC(C)=O)c1 + [H], 480
- methoxycarbonyl: COC(=O)COc1cccc(C(=O)OC)c1, COC(=O)COc1cc[c]c(C(=O)OC)c1 + [H], 480
- chloro: COC(=O)COc1cccc(Cl)c1, COC(=O)COc1cc[c]c(Cl)c1 + [H], 483
- cyano: COC(=O)COc1cccc(C#N)c1, COC(=O)COc1cc[c]c(C#N)c1 + [H], 483

### Proton affinity

substituent: molecule, product, proton affinity (kJ/mol)
- fluoro: Nc1ncc(F)cn1, Nc1ncc(F)c[nH+]1, 890
- carboxy: Nc1ncc(C(=O)O)cn1, Nc1ncc(C(=O)O)c[nH+]1, 894
- carbamoyl: NC(=O)c1cnc(N)nc1, NC(=O)c1cnc(N)[nH+]c1, 905
- ethynyl: C#Cc1cnc(N)nc1, C#Cc1cnc(N)[nH+]c1, 905
- methoxycarbonyl: COC(=O)c1cnc(N)nc1, COC(=O)c1cnc(N)[nH+]c1, 906
- hydroxy: Nc1ncc(O)cn1, Nc1ncc(O)c[nH+]1, 916
- H: Nc1ncccn1, Nc1nccc[nH+]1, 916
- vinyl: C=Cc1cnc(N)nc1, C=Cc1cnc(N)[nH+]c1, 921
- methyl: Cc1cnc(N)nc1, Cc1cnc(N)[nH+]c1, 930
- isopropyl: CC(C)c1cnc(N)nc1, CC(C)c1cnc(N)[nH+]c1, 936
- aminomethyl: NCc1cnc(N)nc1, NCc1cnc(N)[nH+]c1, 941
- tert-butyl: CC(C)(C)c1cnc(N)nc1, CC(C)(C)c1cnc(N)[nH+]c1, 941